Reaction thermochemistry, calculated (gas phase, 298.15 K, ±0.03 eV):

reaction: type, heat of reaction (eV), Gibbs energy of reaction (eV), log10 K
- NCc1ccc(Cl)c(F)n1 + hydrogen chloride (Cl) ⇌ NCc1cccc(F)n1 + chlorine (ClCl): reverse of the chlorination of the aromatic ring, 1.150, 1.121, -18.9
- NCc1nc(O)ccc1[N+](=O)[O-] + water (O) ⇌ NCc1cccc(O)n1 + nitric acid (O[N+](=O)[O-]): reverse of the nitration of the aromatic ring with nitric acid, 1.184, 1.099, -18.6
- NCc1ccc(Cl)c(S)n1 + hydrogen chloride (Cl) ⇌ NCc1cccc(S)n1 + chlorine (ClCl): reverse of the chlorination of the aromatic ring, 1.252, 1.212, -20.5
- Nc1ccc(Cl)c(Br)n1 + hydrogen chloride (Cl) ⇌ Nc1cccc(Br)n1 + chlorine (ClCl): reverse of the chlorination of the aromatic ring, 1.133, 1.110, -18.8
- Nc1nc(CO)ccc1[N+](=O)[O-] + water (O) ⇌ Nc1cccc(CO)n1 + nitric acid (O[N+](=O)[O-]): reverse of the nitration of the aromatic ring with nitric acid, 1.370, 1.314, -22.2
- Nc1cc([N+](=O)[O-])cc(Cl)n1 + water (O) ⇌ Nc1cccc(Cl)n1 + nitric acid (O[N+](=O)[O-]): reverse of the nitration of the aromatic ring with nitric acid, 1.196, 1.140, -19.3